**Reaction thermochemistry (calculated, isolated molecules, 298.15 K, from a machine-learned potential, ±3 kJ/mol)**

reaction	type	heat of reaction (kJ/mol)	ΔG (kJ/mol)	log10 K
CC(=O)C(O)C(=O)OCC(C)(C)C + hydrogen cyanide, C#N ⇌ CC(C)(C)COC(=O)C(O)C(C)(O)C#N	addition of hydrogen cyanide to the carbonyl group	-55	-5	0.9
CC(C)(C)c1cscc1C1CC1 + chlorine, ClCl ⇌ CC(C)(C)c1cscc1C1(Cl)CC1 + hydrogen chloride, Cl	chlorination of a saturated carbon	-113	-108	18.9
CC(=O)OCC(=O)NCC(C)C + water, O ⇌ CC(=O)OCC(=O)O + CC(C)CN	hydrolysis of the C(=O)-N bond	36	28	-4.8
CC(CCN)C1CC1 + hydrogen, [H][H] ⇌ CC(C)C(C)CCN	opening of the three-membered ring with hydrogen	-147	-113	19.8
CS(=O)(=O)OC1CCCC1C#N + chlorine, ClCl ⇌ CS(=O)(=O)OC1C(Cl)CCC1C#N + hydrogen chloride, Cl	chlorination of a saturated carbon	-115	-111	19.5
N#Cc1ccc(CC(=N)c2ccc(Cl)cc2)cc1 + water, O ⇌ N=C(Cc1ccc(C(N)=O)cc1)c1ccc(Cl)cc1	addition of water to the C≡N bond	-77	-30	5.2